Calculated positions (Å) and forces (eV/Å, ±0.009), distorted molecules. Atoms in the order of the SMILES, hydrogens last

C#C/N=C/C=C/CC:

Energy above the relaxed shape: 6.514 eV

atom  x (Å)   y (Å)   z (Å)   Fx (eV/Å)  Fy (eV/Å)  Fz (eV/Å)
C1    0.810   -3.497  3.425   -0.498     5.886      -3.235
C2    0.708   -2.361  2.792   0.204      -5.345     3.210
N3    0.559   -1.167  2.209   0.262      -1.657     -4.809
C4    0.298   -1.284  0.772   -0.049     5.637      6.870
C5    -0.042  0.098   0.177   7.428      0.351      9.956
C6    -0.598  -0.024  -0.894  -4.221     1.148      -12.430
C7    -0.774  1.246   -2.055  9.281      -1.691     8.255
C8    -0.100  2.547   -1.343  -9.252     -0.060     1.169
H9    0.983   -4.387  3.972   0.007      -0.096     0.063
H10   -0.322  -2.052  0.486   -0.499     -2.360     -1.078
H11   0.572   1.111   0.789   -2.483     -3.261     -2.071
H12   -0.706  -1.046  -1.398  -0.314     1.479      1.019
H13   -0.170  1.020   -2.840  1.084      -0.858     -2.487
H14   -1.643  1.509   -2.149  -9.443     2.021      -1.824
H15   -0.336  3.404   -1.955  0.233      0.344      0.106
H16   0.799   2.458   -1.074  7.340      -0.763     1.347
H17   -0.607  2.804   -0.056  0.921      -0.775     -4.059

COC(Cc1ccncc1)OC:

Energy above the relaxed shape: 5.100 eV

atom  x (Å)   y (Å)   z (Å)   Fx (eV/Å)  Fy (eV/Å)  Fz (eV/Å)
C1    1.500   2.644   -1.609  -0.076     -3.849     3.233
O2    1.452   1.110   -1.723  1.032      0.786      -0.605
C3    0.921   0.231   -0.685  -5.906     14.175     -0.209
C4    -0.694  0.692   -0.629  3.216      -1.436     5.248
C5    -1.522  -0.316  0.142   2.919      -0.689     3.147
C6    -1.191  -0.497  1.619   -4.514     -1.383     -6.068
C7    -1.997  -1.447  2.192   0.523      -1.934     1.882
N8    -2.784  -2.352  1.527   1.009      0.509      2.496
C9    -2.743  -2.319  0.217   -3.673     -5.368     3.362
C10   -2.162  -1.410  -0.433  3.618      6.685      -7.450
O11   1.454   0.382   0.451   -1.087     2.320      5.179
C12   2.688   -0.044  0.566   4.138      -3.907     -3.433
H13   1.803   2.800   -0.497  -0.014     0.420      -2.100
H14   0.463   2.876   -1.679  -0.470     1.095      -0.561
H15   2.184   2.955   -2.392  -0.217     0.155      0.324
H16   0.997   -0.553  -1.062  1.401      -12.723    -5.858
H17   -0.973  0.821   -1.574  -1.230     0.795      -3.718
H18   -0.505  1.610   -0.023  -0.916     -0.368     -0.700
H19   -0.736  0.261   2.072   2.164      2.521      2.132
H20   -1.810  -1.670  3.297   -0.877     0.387      -1.468
H21   -3.263  -3.146  -0.241  -0.118     -0.004     -0.337
H22   -2.157  -1.389  -1.603  -0.249     -0.243     2.145
H23   3.480   0.459   0.001   -0.692     0.389      -1.250
H24   3.202   0.046   1.426   0.125      0.187      4.107
H25   2.779   -1.155  0.246   -0.107     1.482      0.505